# Heats of reaction, computed (isolated molecules, 298.15 K, machine-learned potential, ±0.7 kcal/mol)

{"reaction": "N#Cc1ccnc(C(N)=O)n1 + methane (C) → Cc1nccc(C#N)n1 + formamide (NC=O)", "type": "exchange of groups with methane", "heat_of_reaction_kcal_per_mol": 3.1}
{"reaction": "N#Cc1ccnc(C(N)=O)n1 + chlorine (ClCl) → N#Cc1cc(Cl)nc(C(N)=O)n1 + hydrogen chloride (Cl)", "type": "chlorination of the aromatic ring", "heat_of_reaction_kcal_per_mol": -29.4}
{"reaction": "N#Cc1ccnc(C(N)=O)n1 + nitric acid (O[N+](=O)[O-]) → N#Cc1cc([N+](=O)[O-])nc(C(N)=O)n1 + water (O)", "type": "nitration of the aromatic ring with nitric acid", "heat_of_reaction_kcal_per_mol": -23.5}
{"reaction": "N#Cc1ccnc(C(N)=O)n1 + nitric acid (O[N+](=O)[O-]) → N#Cc1nc(C(N)=O)ncc1[N+](=O)[O-] + water (O)", "type": "nitration of the aromatic ring with nitric acid", "heat_of_reaction_kcal_per_mol": -18.9}
{"reaction": "N#Cc1ccnc(C(N)=O)n1 + chlorine (ClCl) → N#Cc1nc(C(N)=O)ncc1Cl + hydrogen chloride (Cl)", "type": "chlorination of the aromatic ring", "heat_of_reaction_kcal_per_mol": -25.7}
{"reaction": "N#Cc1ccnc(C(N)=O)n1 + water (O) → NC(=O)c1ccnc(C(N)=O)n1", "type": "addition of water to the C≡N bond", "heat_of_reaction_kcal_per_mol": -27.7}
{"reaction": "N#Cc1ccnc(C(N)=O)n1 + water (O) → ammonia (N) + N#Cc1ccnc(C(=O)O)n1", "type": "hydrolysis of the C(=O)-N bond", "heat_of_reaction_kcal_per_mol": 5.1}